## Isomers (calculated, isolated molecules, 298.15 K, ±1.6 kJ/mol)

### C5H3F3O3

| isomer | ΔH relative to the lowest isomer listed (kJ/mol) |
| --- | --- |
| O=C1C[C@H](C(F)(F)F)C(=O)O1 | 0.0 |
| Oc1ccc(OC(F)(F)F)o1 | 153.7 |
| O=CC(=O)CC(=O)C(F)(F)F | 163.1 |
| O=C=C(C=O)COC(F)(F)F | 165.4 |

### C14H21N3O

| isomer | ΔH relative to the lowest isomer listed (kJ/mol) |
| --- | --- |
| O=C(C[C@H]1NCC[C@H]2CCCC[C@@H]21)c1ccn[nH]1 | 0.0 |
| O=C(C[C@H]1NCC[C@H]2CCCC[C@H]21)c1ccn[nH]1 | 8.6 |
| O=C(C[C@H]1NCC[C@@H]2CCCC[C@@H]21)c1ccn[nH]1 | 30.4 |
| O=C(C[C@H]1NCC[C@@H]2CCCC[C@H]21)c1ccn[nH]1 | 35.7 |